**Computed deprotonation enthalpies (isolated molecules, 298.15 K, machine-learned potential, ±2 kJ/mol)**

CCc1cccc(C(=O)NC)c1

| ion formed | atom | deprotonation enthalpy (kJ/mol) |
| --- | --- | --- |
| CCc1cccc(C(=O)[N-]C)c1 | N | 1482.0 |

CC(=O)NCOC(=O)CCc1ccccc1

| ion formed | atom | deprotonation enthalpy (kJ/mol) |
| --- | --- | --- |
| CC(=O)[N-]COC(=O)CCc1ccccc1 | N | 1477.2 |
| CC(=O)NCOC(=O)[CH-]Cc1ccccc1 | C | 1500.5 |
| [CH2-]C(=O)NCOC(=O)CCc1ccccc1 | C | 1534.2 |

COC(=O)c1cc(C(=O)O)nnc1C#C[Si](C)(CCl)CC=O

| ion formed | atom | deprotonation enthalpy (kJ/mol) |
| --- | --- | --- |
| COC(=O)c1cc(C(=O)[O-])nnc1C#C[Si](C)(CCl)CC=O | O | 1388.0 |
| COC(=O)c1cc(C(=O)O)nnc1C#C[Si](C)([CH-]C=O)CCl | C | 1409.1 |

O=CCN=CC(=O)O

| ion formed | atom | deprotonation enthalpy (kJ/mol) |
| --- | --- | --- |
| O=C[CH-]N=CC(=O)O | C | 1369.1 |
| O=CCN=CC(=O)[O-] | O | 1386.5 |

C=CCC(=C)COC=CS

| ion formed | atom | deprotonation enthalpy (kJ/mol) |
| --- | --- | --- |
| C=CCC(=C)COC=C[S-] | S | 1437.5 |

OCCC1=NCCO1

| ion formed | atom | deprotonation enthalpy (kJ/mol) |
| --- | --- | --- |
| [O-]CCC1=NCCO1 | O | 1573.4 |

C#CC1CCC(=O)C(CC)C1

| ion formed | atom | deprotonation enthalpy (kJ/mol) |
| --- | --- | --- |
| C#CC1CCC(=O)[C-](CC)C1 | C | 1515.5 |
| C#CC1C[CH-]C(=O)C(CC)C1 | C | 1520.1 |
| [C-]#CC1CCC(=O)C(CC)C1 | C | 1552.6 |